## Heats of reaction, computed (gas phase, 298.15 K, from a machine-learned potential, ±0.6 kcal/mol)

{"reaction": "CN(C)c1ncn[nH]1 + ClCl -> CN(CCl)c1ncn[nH]1 + Cl", "type": "chlorination of a saturated carbon", "heat_of_reaction_kcal_per_mol": -31.8}
{"reaction": "CN(C)c1ncn[nH]1 + O[N+](=O)[O-] -> CN(C)c1nc([N+](=O)[O-])n[nH]1 + O", "type": "nitration of the aromatic ring with nitric acid", "heat_of_reaction_kcal_per_mol": -23.6}
{"reaction": "CN(C)c1ncn[nH]1 + ClCl -> CN(C)c1nc(Cl)n[nH]1 + Cl", "type": "chlorination of the aromatic ring", "heat_of_reaction_kcal_per_mol": -27.5}
{"reaction": "CN(C)c1ncncn1 + ClCl -> CN(C)c1ncnc(Cl)n1 + Cl", "type": "chlorination of the aromatic ring", "heat_of_reaction_kcal_per_mol": -31.1}
{"reaction": "CN(C)c1ncncn1 + ClCl -> CN(CCl)c1ncncn1 + Cl", "type": "chlorination of a saturated carbon", "heat_of_reaction_kcal_per_mol": -30.6}
{"reaction": "CN(C)c1ncncn1 + O[N+](=O)[O-] -> CN(C)c1ncnc([N+](=O)[O-])n1 + O", "type": "nitration of the aromatic ring with nitric acid", "heat_of_reaction_kcal_per_mol": -25.8}
{"reaction": "CN(C)c1ncns1 + ClCl -> CN(CCl)c1ncns1 + Cl", "type": "chlorination of a saturated carbon", "heat_of_reaction_kcal_per_mol": -30.7}
{"reaction": "CN(C)c1ncns1 + ClCl -> CN(C)c1nc(Cl)ns1 + Cl", "type": "chlorination of the aromatic ring", "heat_of_reaction_kcal_per_mol": -28.4}
{"reaction": "CN(C)c1ncns1 + O[N+](=O)[O-] -> CN(C)c1nc([N+](=O)[O-])ns1 + O", "type": "nitration of the aromatic ring with nitric acid", "heat_of_reaction_kcal_per_mol": -23.3}
{"reaction": "CN(C)c1ncsn1 + ClCl -> CN(C)c1nsc(Cl)n1 + Cl", "type": "chlorination of the aromatic ring", "heat_of_reaction_kcal_per_mol": -27.1}
{"reaction": "CN(C)c1ncsn1 + ClCl -> CN(CCl)c1ncsn1 + Cl", "type": "chlorination of a saturated carbon", "heat_of_reaction_kcal_per_mol": -32.4}
{"reaction": "CN(C)c1ncsn1 + O[N+](=O)[O-] -> CN(C)c1nsc([N+](=O)[O-])n1 + O", "type": "nitration of the aromatic ring with nitric acid", "heat_of_reaction_kcal_per_mol": -22.1}
{"reaction": "CN(C)c1nnc(N)s1 + ClCl -> CN(CCl)c1nnc(N)s1 + Cl", "type": "chlorination of a saturated carbon", "heat_of_reaction_kcal_per_mol": -31.6}
{"reaction": "CN(C)c1nnc[nH]1 + ClCl -> CN(C)c1nnc(Cl)[nH]1 + Cl", "type": "chlorination of the aromatic ring", "heat_of_reaction_kcal_per_mol": -26.6}
{"reaction": "CN(C)c1nnc[nH]1 + O[N+](=O)[O-] -> CN(C)c1nnc([N+](=O)[O-])[nH]1 + O", "type": "nitration of the aromatic ring with nitric acid", "heat_of_reaction_kcal_per_mol": -25.1}
{"reaction": "CN(C)c1nnc[nH]1 + ClCl -> CN(CCl)c1nnc[nH]1 + Cl", "type": "chlorination of a saturated carbon", "heat_of_reaction_kcal_per_mol": -32.4}
{"reaction": "CN(C)c1nncs1 + ClCl -> CN(C)c1nnc(Cl)s1 + Cl", "type": "chlorination of the aromatic ring", "heat_of_reaction_kcal_per_mol": -25.8}
{"reaction": "CN(C)c1nncs1 + ClCl -> CN(CCl)c1nncs1 + Cl", "type": "chlorination of a saturated carbon", "heat_of_reaction_kcal_per_mol": -31.1}
{"reaction": "CN(C)c1nncs1 + O[N+](=O)[O-] -> CN(C)c1nnc([N+](=O)[O-])s1 + O", "type": "nitration of the aromatic ring with nitric acid", "heat_of_reaction_kcal_per_mol": -22.8}
{"reaction": "CN(C)c1nnn[nH]1 + ClCl -> CN(CCl)c1nnn[nH]1 + Cl", "type": "chlorination of a saturated carbon", "heat_of_reaction_kcal_per_mol": -31.3}